(BaO)2 clusters (±0.05 eV), computed

| isomer | shape | neighbours per atom | relative energy (eV) |
| --- | --- | --- | --- |
| A | flat | 2.0 | 0.0 |
| B | flat | 1.5 | 3.0 |
| C | long | 2.5 | 3.7 |
| D | flat | 2.0 | 4.4 |

Isomer A (Å):
4
Ba2O2
O      -0.882      3.312     -1.101
O      -0.295      1.453      1.014
Ba     -0.465      1.106     -1.200
Ba     -0.709      3.660      1.113

Neighbours:
Ba: 2 with 2 O
O: 2 with 2 Ba

Isomer B (Å):
O 0.874 -0.979 0.264
Ba 0.375 1.058 -0.587
Ba 1.506 -2.932 0.974
O 1.377 2.422 -2.048

Neighbours:
Ba: 1 with 2 O, 1 with 1 O
O: 1 with 2 Ba, 1 with 1 Ba

Isomer C (Å):
4
Ba2O2
O      -0.543      0.005      1.128
O      -0.192      1.277      0.377
Ba      1.793      0.437      1.416
Ba     -0.938     -0.356     -1.204

Neighbours:
Ba: 2 with 2 O
O: 2 with 2 Ba and 1 O

* * *

(BeS)6 clusters (±0.5 kcal/mol)

isomer,shape,neighbours per atom,relative energy (kcal/mol)
A,round,3.0,0
B,round,3.0,20
C,round,2.7,23
D,round,3.0,31
E,long,2.8,37
F,compact,2.7,39
G,compact,2.7,42

Isomer A (Å):
12
Be6S6
S       0.938      0.262     -2.424
S      -1.506     -1.119     -0.032
Be      0.250     -1.001     -1.013
S      -1.276      2.531     -0.534
Be      0.214      2.259      0.832
Be     -1.534      0.824      0.506
Be      0.434      1.934     -1.418
Be      0.028     -0.675      1.237
S      -0.478      0.996      2.243
S       1.739     -1.270      0.354
Be      1.995      0.436     -0.689
S       1.969      2.377     -0.150

Neighbours:
Be: 6 with 3 S
S: 6 with 3 Be

Isomer B (Å):
atom,x,y,z
S,-0.867,2.309,1.020
S,2.500,1.085,0.181
Be,1.606,-0.067,-1.140
S,-2.124,-0.671,0.328
Be,-1.517,1.069,-0.363
Be,-0.835,0.297,1.724
Be,1.547,-0.569,1.131
Be,0.677,1.806,-0.117
Be,-0.500,-0.986,-0.765
S,0.548,-0.529,2.772
S,1.243,-1.896,-0.510
S,-0.119,0.837,-1.900

Neighbours:
Be: 6 with 3 S
S: 4 with 3 Be, 1 with 2 Be, 1 with 4 Be

Isomer C (Å):
Be (0.34, -0.87, -1.69); S (2.16, -0.31, -1.34); S (2.02, 0.69, 1.75); Be (1.93, -0.94, 0.58); Be (-1.00, 1.48, 0.51); Be (1.45, 1.26, -0.14); S (-1.43, -1.42, -1.50); S (-1.61, 0.12, 1.75); S (0.60, -2.23, 1.38); Be (0.33, -0.36, 2.08); Be (-1.00, -1.38, 0.41); S (0.02, 2.51, -0.65)

Neighbours:
Be: 4 with 3 S, 2 with 2 S
S: 4 with 3 Be, 2 with 2 Be

* * *

(CdCl2)4 clusters (±0.5 kcal/mol)

| isomer | shape | neighbours per atom | relative energy (kcal/mol) |
| --- | --- | --- | --- |
| A | long | 2.7 | 0 |
| B | long | 2.3 | 3 |
| C | long | 2.7 | 10 |
| D | long | 2.7 | 11 |

Isomer A (Å):
12
Cd4Cl8
Cl     -0.837      0.198      4.032
Cl     -4.735      1.642      3.294
Cl      4.440     -1.688     -1.405
Cl     -1.965     -0.749      0.809
Cd     -2.633      1.183      2.479
Cd      0.150     -1.109      2.290
Cl      1.273     -2.872      1.132
Cl      0.524     -0.311     -2.129
Cl     -1.568      2.778      0.764
Cl      1.650      0.654      1.094
Cd      2.335     -1.272     -0.576
Cd     -0.461      1.009     -0.398

Neighbours:
Cd: 4 with 4 Cl
Cl: 4 with 2 Cd, 2 with 1 Cd, 2 with 3 Cd

Isomer B (Å):
Cl -3.678 5.897 -1.945
Cl 0.756 -0.389 -1.959
Cd 1.473 -1.404 0.186
Cl 1.084 -3.826 0.542
Cd -0.480 1.302 -0.638
Cl -2.895 1.682 -1.044
Cd -2.410 4.073 -1.430
Cl 3.895 -1.697 0.637
Cl 4.834 -5.905 1.434
Cl 0.213 0.269 1.507
Cl -0.001 3.703 -1.032
Cd 3.504 -4.115 0.952

Neighbours:
Cd: 2 with 4 Cl, 2 with 3 Cl
Cl: 6 with 2 Cd, 2 with 1 Cd

Isomer C (Å):
Cd -1.406 1.455 -0.128
Cl 7.216 0.986 -3.092
Cl -3.059 -0.616 -0.093
Cl 0.895 -2.871 -1.328
Cl -0.390 0.445 -2.335
Cd 5.095 0.358 -2.535
Cd 1.840 -0.447 -1.478
Cl 3.839 0.499 -0.393
Cd -1.014 -1.656 -0.632
Cl 0.390 -0.039 0.904
Cl 3.151 -0.639 -3.630
Cl -2.075 3.616 0.217

Neighbours:
Cd: 2 with 4 Cl, 1 with 3 Cl, 1 with 5 Cl
Cl: 4 with 2 Cd, 2 with 1 Cd, 2 with 3 Cd

* * *

(MgO)8 clusters (from a machine-learned potential, ±0.5 kcal/mol)

isomer,shape,neighbours per atom,relative energy (kcal/mol)
A,compact,3.0,0
B,long,3.5,2
C,compact,3.2,5
D,compact,3.0,10
E,long,2.9,55
F,long,3.0,61
G,compact,2.8,67

Isomer A (Å):
Mg (1.16, 0.75, -1.08); Mg (-1.77, 1.30, -1.88); O (-0.14, 0.54, -2.46); O (-1.38, 0.14, 2.14); Mg (-0.30, 3.03, 0.52); O (0.13, 3.06, 2.38); Mg (-2.33, 0.63, 0.60); O (1.43, 2.26, -0.00); O (-2.44, -0.33, -1.04); O (0.68, -0.93, -0.19); Mg (-0.37, 1.40, 3.14); Mg (-0.74, -1.03, -1.45); O (-1.85, 2.32, -0.28); Mg (1.77, 2.12, 1.86); Mg (0.36, -0.62, 1.63); O (1.35, 0.53, 2.79)

Neighbours:
Mg: 8 with 3 O
O: 8 with 3 Mg

Isomer B (Å):
O -1.197 -0.828 1.718
Mg -1.930 1.049 1.135
Mg 0.537 -0.034 1.912
O -0.226 1.867 1.458
Mg -3.163 -0.111 -0.950
O -3.697 0.286 0.853
O 2.306 0.727 2.185
O -2.537 -1.892 -0.586
Mg -0.765 -1.139 -0.311
Mg 1.594 2.417 1.607
Mg -2.939 -1.439 1.239
O 2.057 2.204 -0.247
Mg 0.288 1.450 -0.533
O -1.463 0.754 -0.889
O 1.015 -0.466 -0.085
Mg 2.637 0.458 0.310

Neighbours:
Mg: 4 with 4 O, 4 with 3 O
O: 4 with 4 Mg, 4 with 3 Mg

Isomer C (Å):
atom,x,y,z
Mg,-0.263,-3.024,0.802
Mg,-2.092,0.112,1.439
O,-1.795,0.661,-0.408
Mg,0.960,-0.955,1.971
O,1.416,-0.223,-0.204
Mg,1.773,-2.086,-0.424
O,1.547,-2.707,1.367
Mg,1.597,1.423,0.691
O,-0.962,-1.391,1.504
Mg,-0.495,-0.695,-0.682
O,0.005,-2.542,-1.026
O,0.398,2.879,0.791
Mg,-1.355,2.346,0.328
Mg,-0.036,2.152,2.580
O,1.311,0.827,2.525
O,-1.855,1.836,2.175

Neighbours:
Mg: 6 with 3 O, 2 with 4 O
O: 6 with 3 Mg, 2 with 4 Mg

* * *

(MgZn)3 clusters (machine-learned potential, ±0.05 eV)

| isomer | shape | neighbours per atom | relative energy (eV) |
| --- | --- | --- | --- |
| A | compact | 3.7 | 0.0 |
| B | compact | 3.7 | 0.0 |
| C | long | 3.7 | 0.1 |

Isomer A (Å):
6
Mg3Zn3
Zn      1.089      0.955     -1.388
Zn     -1.229     -1.444     -1.616
Mg      0.564     -1.008      0.744
Mg     -1.468      1.020      0.082
Mg      1.352      2.123      1.264
Zn     -2.421     -1.801      0.844

Neighbours:
Mg: 2 with 2 Mg and 3 Zn, 1 with 2 Mg and 1 Zn
Zn: 2 with 2 Mg and 1 Zn, 1 with 3 Mg

Isomer B (Å):
Mg 0.694 2.237 2.614
Zn 1.207 -1.373 -1.166
Zn 1.736 2.005 -0.137
Mg -0.776 0.387 0.257
Mg -0.085 -2.769 1.079
Zn 1.560 -0.324 1.393

Neighbours:
Mg: 2 with 1 Mg and 2 Zn, 1 with 2 Mg and 3 Zn
Zn: 2 with 2 Mg and 1 Zn, 1 with 3 Mg and 2 Zn

Isomer C (Å):
Zn (2.00, 3.95, 0.88); Mg (0.81, 2.38, -3.38); Mg (2.75, 1.80, -1.07); Zn (0.51, 0.15, -1.81); Mg (2.81, -0.10, -3.54); Zn (-0.15, 2.64, -0.36)

Neighbours:
Mg: 1 with 2 Mg and 2 Zn, 1 with 2 Mg and 3 Zn, 1 with 2 Mg and 1 Zn
Zn: 1 with 1 Mg and 1 Zn, 1 with 3 Mg and 1 Zn, 1 with 2 Mg and 2 Zn

* * *

(NaH)4 clusters (±0.5 kcal/mol)

isomer,shape,neighbours per atom,relative energy (kcal/mol)
A,round,3.0,0
B,flat,2.0,5
C,flat,2.0,10
D,compact,2.5,18

Isomer A (Å):
Na (0.04, 1.71, 1.49); Na (-1.54, -0.71, 0.51); Na (0.32, 0.78, -1.40); Na (1.49, -0.90, 0.87); H (1.77, 1.19, 0.22); H (-1.39, 1.39, -0.15); H (-0.18, -0.36, 2.22); H (0.12, -1.34, -0.81)

Neighbours:
H: 4 with 3 Na
Na: 4 with 3 H

Isomer B (Å):
Na 1.835 -0.042 2.256
H -2.340 -1.981 0.622
H 0.562 0.572 0.792
H -0.720 -4.048 3.464
Na -1.151 -0.375 0.240
Na 0.998 -3.115 4.019
Na -1.994 -3.425 2.009
H 2.173 -1.495 3.645

Neighbours:
H: 4 with 2 Na
Na: 4 with 2 H

Isomer C (Å):
8
H4Na4
H       0.141     -0.172      1.906
H       0.310     -0.001     -1.309
Na      1.413     -0.527      0.325
Na     -1.355      0.539     -0.144
H      -2.928      1.004      1.124
H      -3.118      0.765      4.337
Na     -1.432      0.284      3.177
Na     -4.217      1.302      2.703

Neighbours:
H: 4 with 2 Na
Na: 4 with 2 H